Distorted molecules: computed positions (Å) and forces (kcal/mol/Å, ±0.2); atoms in the order of the SMILES, hydrogens last

Cc1ccc(CC(=O)/N=C/C(F)F)cc1

Energy above the relaxed shape: 27.5 kcal/mol

atom x y z Fx Fy Fz
C1 2.673 2.619 -0.421 -0.4 -0.3 0.4
C2 1.546 1.788 0.126 0.8 0.1 0.0
C3 0.243 1.963 -0.337 -0.5 -0.3 0.3
C4 -0.807 1.215 0.182 0.3 0.6 -0.3
C5 -0.581 0.273 1.183 -1.9 0.2 1.3
C6 -1.697 -0.594 1.712 -3.9 15.5 -5.1
C7 -1.516 -2.002 1.188 -118.9 322.7 -218.1
O8 -1.201 -2.826 1.774 132.8 -347.8 249.2
N9 -1.838 -2.139 -0.181 -8.7 7.5 -29.0
C10 -0.913 -2.071 -1.042 -3.8 0.3 2.0
C11 -1.265 -2.207 -2.493 0.5 -0.1 0.9
F12 -0.505 -3.180 -3.049 0.8 -1.0 -1.3
F13 -0.963 -1.048 -3.132 0.1 0.1 -0.3
C14 0.721 0.089 1.645 0.6 0.8 -0.6
C15 1.769 0.839 1.122 -0.4 -0.6 0.1
H16 2.579 2.742 -1.499 0.1 0.1 -0.4
H17 2.671 3.613 0.025 0.1 0.2 0.0
H18 3.636 2.160 -0.211 0.1 0.0 0.0
H19 0.046 2.690 -1.114 0.1 0.1 -0.3
H20 -1.811 1.363 -0.197 0.3 -0.2 0.2
H21 -2.662 -0.209 1.384 0.3 1.4 0.7
H22 -1.679 -0.648 2.798 0.1 -0.6 0.2
H23 0.141 -1.913 -0.807 1.2 0.9 -0.4
H24 -2.317 -2.436 -2.644 0.2 0.1 0.2
H25 0.916 -0.649 2.413 0.2 0.2 0.3
H26 2.773 0.682 1.493 0.2 0.1 0.0

Bond to hydrogen, length, relaxed length, force on H away from its neighbour:
C1–H16 1.089 1.089 0.4
C1–H17 1.089 1.089 0.2
C1–H18 1.087 1.087 0.1
C3–H19 1.082 1.082 0.3
C4–H20 1.083 1.083 -0.4
C6–H21 1.090 1.090 0.0
C6–H22 1.087 1.087 0.2
C10–H23 1.091 1.091 1.2
C11–H24 1.087 1.087 -0.2
C14–H25 1.083 1.083 0.1
C15–H26 1.082 1.082 0.2

O=C(O)CBC[SiH3]

Energy above the relaxed shape: 100.2 kcal/mol

atom x y z Fx Fy Fz
O1 -0.910 -1.921 -0.217 2.2 -12.9 -3.6
C2 -1.612 -0.968 -0.156 -47.7 68.4 31.9
O3 -2.760 -0.871 0.719 55.1 -111.5 3.6
C4 -1.316 0.510 -0.748 -86.1 -161.5 26.3
B5 -0.272 1.037 0.018 154.2 129.7 38.2
C6 0.977 0.515 0.937 -255.4 -289.3 -300.5
Si7 2.271 -0.061 -0.230 6.4 20.7 15.8
H8 -2.695 -1.891 1.158 -14.1 91.3 -34.1
H9 -1.116 0.206 -1.692 37.1 -6.2 -75.2
H10 -2.223 0.967 -0.854 -49.6 40.0 6.0
H11 -0.101 2.253 -0.453 -0.8 -27.7 26.6
H12 0.583 -0.413 1.335 10.0 -3.5 20.0
H13 1.315 1.080 1.447 169.6 291.8 273.2
H14 1.770 -0.740 -1.358 -9.5 -13.7 -26.8
H15 3.097 1.090 -0.532 7.0 8.4 -11.1
H16 3.033 -0.896 0.618 21.8 -23.9 9.7

Bond to hydrogen, length, relaxed length, force on H away from its neighbour:
O3–H8 1.112 0.965 -98.0
C4–H9 1.012 1.094 79.4
C4–H10 1.021 1.088 61.3
B5–H11 1.315 1.193 -35.2
C6–H12 1.084 1.091 6.7
C6–H13 0.833 1.091 434.1
Si7–H14 1.409 1.474 31.4
Si7–H15 1.449 1.477 13.0
Si7–H16 1.413 1.474 31.7

FCC[C@@H](F)c1ccco1

Energy above the relaxed shape: 108.2 kcal/mol

atom x y z Fx Fy Fz
F1 1.439 -0.271 -3.106 -0.1 0.3 1.4
C2 0.174 -0.771 -2.814 -1.7 -5.4 -3.1
C3 -0.004 -0.841 -1.318 7.2 -12.7 -38.7
C4 0.086 0.526 -0.671 28.2 -6.2 -268.2
F5 -0.936 1.322 -1.206 -18.7 24.4 -38.8
C6 -0.256 0.315 0.503 108.4 95.2 489.4
C7 0.686 1.048 1.801 -51.7 -33.8 -56.7
C8 0.075 0.632 3.026 25.9 15.9 -48.0
C9 -0.973 -0.149 2.671 2.0 0.6 -23.1
O10 -1.057 -0.258 1.320 -100.4 -78.6 -21.4
H11 0.101 -1.760 -3.265 0.3 0.2 -1.1
H12 -0.556 -0.105 -3.271 0.2 0.3 0.6
H13 -0.978 -1.275 -1.091 -1.0 0.1 -0.6
H14 0.762 -1.486 -0.886 -0.1 1.3 -0.4
H15 1.026 1.013 -0.927 -0.9 -1.3 15.5
H16 1.543 1.686 1.676 3.2 0.7 -1.5
H17 0.373 0.882 4.028 0.8 0.2 0.0
H18 -1.720 -0.678 3.232 -1.7 -1.1 -5.3

Bond to hydrogen, length, relaxed length, force on H away from its neighbour:
C2–H11 1.089 1.089 0.3
C2–H12 1.089 1.089 -0.2
C3–H13 1.090 1.090 0.7
C3–H14 1.091 1.091 -1.0
C4–H15 1.089 1.089 -5.0
C7–H16 1.076 1.076 3.1
C8–H17 1.075 1.075 0.3
C9–H18 1.074 1.074 -1.0